## Calculated geometry (gas phase, Å, at the energy minimum)

29
C15H11NO2
C -0.509 -3.220 -0.004
C 1.025 1.067 2.480
C 1.229 2.357 2.954
O -0.056 -0.887 -4.969
H -0.586 -3.747 2.063
C 0.513 3.421 2.416
C -0.308 -2.072 -2.330
H 1.595 0.242 2.887
C -0.266 -1.634 1.820
H -0.980 4.007 0.989
C -0.617 1.896 0.931
C 0.100 0.819 1.462
C -0.350 -2.157 -0.907
H 0.047 -0.332 -5.752
H -0.661 -4.228 -0.361
C -0.411 3.187 1.405
H -1.361 1.717 0.166
C -0.463 -2.946 1.347
H -0.253 -1.455 2.887
H 0.675 4.425 2.782
C -0.092 -0.752 -2.637
C -0.159 -0.846 -0.409
C 0.047 -0.062 -3.913
C -0.114 -0.554 0.965
H 1.952 2.532 3.737
H -0.418 -2.870 -3.044
N -0.005 -0.013 -1.482
H 0.189 0.973 -1.465
O 0.235 1.128 -4.016

Structure: O=C(O)c1cc2cccc(-c3ccccc3)c2[nH]1

21
C9H6N2O4
O 3.812 -0.240 -1.603
C 1.614 -0.315 -0.822
H -2.114 2.384 2.371
C 1.609 0.827 -0.066
N 0.385 -0.929 -0.758
C -1.629 1.673 1.720
N -2.526 -1.509 -0.029
C -1.762 -0.365 0.432
C 2.662 -0.934 -1.633
C 0.303 0.930 0.500
O 2.511 -1.953 -2.259
H 0.242 2.721 1.700
C -0.430 -0.194 0.038
H 2.439 1.499 0.062
O -3.683 -1.626 0.338
C -2.354 0.563 1.266
O -1.948 -2.301 -0.772
H -3.382 0.410 1.556
H 0.127 -1.781 -1.227
H 4.434 -0.724 -2.161
C -0.310 1.863 1.345

Structure: O=C(O)c1cc2cccc([N+](=O)[O-])c2[nH]1

19
C9H7NO2
O -0.640 2.223 -3.262
O -2.245 0.685 -2.919
H -1.304 -2.197 1.382
N -1.068 -0.265 -0.694
C 0.507 -1.591 2.371
H 2.344 -0.803 3.172
C -0.456 -1.526 1.384
H 1.310 1.960 -1.099
C -0.491 0.776 -1.390
H -2.568 1.104 -3.726
C 1.615 -0.718 2.379
C -1.090 1.322 -2.603
C 1.778 0.236 1.397
C 0.815 0.327 0.378
C -0.288 -0.558 0.390
H 2.629 0.902 1.409
C 0.665 1.167 -0.764
H -1.922 -0.717 -0.963
H 0.411 -2.327 3.157

Structure: O=C(O)c1cc2ccccc2[nH]1